Computed enthalpies of homolysis (gas phase, 298.15 K, from a machine-learned potential, ±0.5 kcal/mol)

**COC(=O)CSCSC**

bond: radicals formed; enthalpy of homolysis (kcal/mol)
C-S: [CH2]SCC(=O)OC + C[S]; 67.9
C-S: COC(=O)C[S] + [CH2]SC; 69.2
C-S: [CH2]C(=O)OC + CSC[S]; 70.0
C-S: COC(=O)CSC[S] + [CH3]; 75.1
C-O: [CH3] + CSCSCC([O])=O; 86.1
C-C: CO[C]=O + [CH2]SCSC; 86.2
C-H: COC(=O)[CH]SCSC + [H]; 87.5
C-H: COC(=O)CS[CH]SC + [H]; 91.6
C-H: [CH2]SCSCC(=O)OC + [H]; 94.9
C-H: [CH2]OC(=O)CSCSC + [H]; 99.6
C-O: C[O] + CSCSC[C]=O; 99.6

**COCSCC#N**

C-S: COC[S] + [CH2]C#N; 65.6
C-S: [CH2]OC + N#CC[S]; 74.4
C-O: C[O] + [CH2]SCC#N; 81.1
C-O: [CH3] + N#CCSC[O]; 85.2
C-H: COCS[CH]C#N + [H]; 86.9
C-H: CO[CH]SCC#N + [H]; 93.5
C-H: [CH2]OCSCC#N + [H]; 97.4
C-C: [CH2]SCOC + [C]#N; 112.0